Conformers (calculated, gas phase, atoms numbered as in the SMILES, hydrogens last, machine-learned potential, ±0.1 kcal/mol)

ClC/C=C/c1ccco1:

| conformer | shape | relative energy (kcal/mol) |
| --- | --- | --- |
| 1 | Cl1-C2-C3-C4 116°; C3-C4-C5-C6 179° | 0.00 |
| 2 | Cl1-C2-C3-C4 0°; C3-C4-C5-C6 180° | 0.45 |
| 3 | Cl1-C2-C3-C4 118°; C3-C4-C5-C6 5° | 1.25 |
| 4 | Cl1-C2-C3-C4 0°; C3-C4-C5-C6 0° | 2.13 |

ClC/C=C\c1ccco1:

| conformer | shape | relative energy (kcal/mol) |
| --- | --- | --- |
| 1 | Cl1-C2-C3-C4 93°; C3-C4-C5-C6 -25° | 0.00 |
| 2 | Cl1-C2-C3-C4 -117°; C3-C4-C5-C6 179° | 0.08 |
| 3 | Cl1-C2-C3-C4 -142°; C3-C4-C5-C6 -24° | 0.96 |

NC/C=C/CCl:

| conformer | shape | relative energy (kcal/mol) |
| --- | --- | --- |
| 1 | H7-N1-C2-C3 66°; N1-C2-C3-C4 -125°; C3-C4-C5-Cl6 -119° | 0.00 |
| 2 | H7-N1-C2-C3 -60°; N1-C2-C3-C4 2°; C3-C4-C5-Cl6 119° | 0.05 |
| 3 | H7-N1-C2-C3 68°; N1-C2-C3-C4 5°; C3-C4-C5-Cl6 116° | 0.10 |
| 4 | H7-N1-C2-C3 175°; N1-C2-C3-C4 122°; C3-C4-C5-Cl6 -119° | 0.11 |
| 5 | H7-N1-C2-C3 -64°; N1-C2-C3-C4 -116°; C3-C4-C5-Cl6 119° | 0.33 |

NC/C=C\CCl:

| conformer | shape | relative energy (kcal/mol) |
| --- | --- | --- |
| 1 | H7-N1-C2-C3 61°; N1-C2-C3-C4 114°; C3-C4-C5-Cl6 -112° | 0.00 |
| 2 | H7-N1-C2-C3 177°; N1-C2-C3-C4 122°; C3-C4-C5-Cl6 109° | 0.16 |
| 3 | H7-N1-C2-C3 -53°; N1-C2-C3-C4 114°; C3-C4-C5-Cl6 112° | 0.29 |
| 4 | H7-N1-C2-C3 173°; N1-C2-C3-C4 68°; C3-C4-C5-Cl6 119° | 0.55 |
| 5 | H7-N1-C2-C3 -178°; N1-C2-C3-C4 -11°; C3-C4-C5-Cl6 98° | 0.64 |

O=[N+]([O-])c1ccc(/C=C\CCl)cc1:

| conformer | shape | relative energy (kcal/mol) |
| --- | --- | --- |
| 1 | O1-N2-C4-C5 0°; C6-C7-C8-C9 -140°; C8-C9-C10-Cl11 -104° | 0.00 |
| 2 | O1-N2-C4-C5 2°; C6-C7-C8-C9 139°; C8-C9-C10-Cl11 -130° | 1.02 |

OCC/C=C/CCl:

| conformer | shape | relative energy (kcal/mol) |
| --- | --- | --- |
| 1 | H8-O1-C2-C3 53°; O1-C2-C3-C4 -64°; C2-C3-C4-C5 105°; C4-C5-C6-Cl7 114° | 0.00 |
| 2 | H8-O1-C2-C3 51°; O1-C2-C3-C4 -64°; C2-C3-C4-C5 110°; C4-C5-C6-Cl7 -114° | 0.42 |
| 3 | H8-O1-C2-C3 -175°; O1-C2-C3-C4 64°; C2-C3-C4-C5 122°; C4-C5-C6-Cl7 118° | 1.03 |
| 4 | H8-O1-C2-C3 178°; O1-C2-C3-C4 -62°; C2-C3-C4-C5 -118°; C4-C5-C6-Cl7 119° | 1.17 |
| 5 | H8-O1-C2-C3 178°; O1-C2-C3-C4 176°; C2-C3-C4-C5 115°; C4-C5-C6-Cl7 117° | 1.37 |